Relaxed molecules: computed positions (nm); atoms in the order of the SMILES, hydrogens last

atom  x (nm)   y (nm)   z (nm)
C1    -0.3096  0.3997   0.2478
C2    -0.2265  0.2756   0.2564
O3    -0.1923  0.2197   0.3568
O4    -0.1933  0.2329   0.1312
C5    -0.1161  0.1191   0.1224
C6    -0.0779  0.0763   0.0022
C7    0.0039   -0.0429  -0.0212
C8    0.0224   -0.1426  0.0755
C9    0.1022   -0.2528  0.0489
C10   0.1652   -0.2662  -0.0744
C11   0.1471   -0.1683  -0.1720
C12   0.2100   -0.1758  -0.3075
N13   0.3182   -0.2584  -0.3188
O14   0.1662   -0.1136  -0.4023
C15   0.0659   -0.0584  -0.1451
H16   -0.3376  0.4312   0.3476
H17   -0.2527  0.4780   0.1982
H18   -0.3983  0.3802   0.1878
H19   -0.0915  0.0735   0.2170
H20   -0.1067  0.1343   -0.0845
H21   -0.0274  -0.1352  0.1711
H22   0.1141   -0.3297  0.1239
H23   0.2241   -0.3544  -0.0950
H24   0.3677   -0.2538  -0.4061
H25   0.3705   -0.2839  -0.2372
H26   0.0523   0.0153   -0.2230

Bonds of each atom but hydrogen, with their lengths:
C1: C2 0.1496, H16 0.1083, H17 0.1088, H18 0.1088
C2: C1 0.1496, O3 0.1199, O4 0.1364
O3: C2 0.1199
O4: C2 0.1364, C5 0.1378
C5: O4 0.1378, C6 0.1332, H19 0.1079
C6: C5 0.1332, C7 0.1464, H20 0.1082
C7: C6 0.1464, C8 0.1401, C15 0.1394
C8: C7 0.1401, C9 0.1386, H21 0.1080
C9: C8 0.1386, C10 0.1391, H22 0.1081
C10: C9 0.1391, C11 0.1394, H23 0.1080
C11: C10 0.1394, C12 0.1496, C15 0.1393
C12: C11 0.1496, N13 0.1366, O14 0.1215
N13: C12 0.1366, H24 0.1005, H25 0.1002
O14: C12 0.1215
C15: C7 0.1394, C11 0.1393, H26 0.1081

Double bonds: C2=O3, C5=C6, C12=O14
Aromatic bonds: C7:C8, C7:C15, C8:C9, C9:C10, C10:C11, C11:C15

C5=C6 E: O4 and C7 on opposite sides

SMILES: CC(=O)O/C=C/c1cccc(C(N)=O)c1

atom  x (nm)   y (nm)   z (nm)
C1    0.1344   0.2213   -0.1304
C2    0.0989   0.1191   -0.0768
C3    0.0555   -0.0011  -0.0133
C4    0.1375   -0.1073  0.0044
C5    0.2756   -0.1128  -0.0372
C6    0.3519   -0.2210  -0.0163
C7    -0.0858  -0.0105  0.0358
O8    -0.1264  -0.1128  0.0881
C9    -0.1746  0.1099   0.0178
C10   -0.3120  0.0895   0.0785
O11   -0.3834  -0.0149  0.0152
H12   0.1657   0.3110   -0.1779
H13   0.0949   -0.1939  0.0536
H14   0.3164   -0.0256  -0.0866
H15   0.3122   -0.3087  0.0330
H16   0.4552   -0.2238  -0.0479
H17   -0.1245  0.1967   0.0616
H18   -0.1825  0.1304   -0.0892
H19   -0.3024  0.0704   0.1857
H20   -0.3713  0.1798   0.0656
H21   -0.3354  -0.0956  0.0359

Bonds of each atom but hydrogen, with their lengths:
C1: C2 0.1207, H12 0.1062
C2: C1 0.1207, C3 0.1427
C3: C2 0.1427, C4 0.1353, C7 0.1499
C4: C3 0.1353, C5 0.1443, H13 0.1083
C5: C4 0.1443, C6 0.1340, H14 0.1082
C6: C5 0.1340, H15 0.1082, H16 0.1081
C7: C3 0.1499, O8 0.1219, C9 0.1507
O8: C7 0.1219
C9: C7 0.1507, C10 0.1516, H17 0.1094, H18 0.1092
C10: C9 0.1516, O11 0.1414, H19 0.1093, H20 0.1088
O11: C10 0.1414, H21 0.0962

Double bonds: C3=C4, C5=C6, C7=O8
Triple bond: C1#C2

C3=C4 E: C7 and C5 on opposite sides

SMILES: C#C/C(=C\C=C)C(=O)CCO

atom  x (nm)   y (nm)   z (nm)
Si1   -0.3850  0.0647   0.0600
C2    -0.2039  0.0754   0.1094
S3    -0.1568  -0.0762  0.1962
S4    0.0391   -0.0492  0.2441
C5    0.1262   -0.1274  0.1050
C6    0.1068   -0.0579  -0.0273
C7    0.1603   0.0860   -0.0446
C8    0.2031   0.0478   -0.1880
C9    0.1969   -0.1006  -0.1457
H10   -0.4045  -0.0474  -0.0338
H11   -0.4688  0.0436   0.1795
H12   -0.4237  0.1909   -0.0058
H13   -0.1424  0.0883   0.0204
H14   -0.1882  0.1608   0.1752
H15   0.0960   -0.2320  0.1001
H16   0.2314   -0.1236  0.1350
H17   0.0019   -0.0638  -0.0569
H18   0.2468   0.1023   0.0197
H19   0.0908   0.1687   -0.0315
H20   0.1253   0.0715   -0.2603
H21   0.2982   0.0861   -0.2244
H22   0.1571   -0.1728  -0.2166
H23   0.2938   -0.1354  -0.1098

Bonds of each atom but hydrogen, with their lengths:
Si1: C2 0.1880, H10 0.1475, H11 0.1475, H12 0.1475
C2: Si1 0.1880, S3 0.1809, H13 0.1089, H14 0.1089
S3: C2 0.1809, S4 0.2035
S4: S3 0.2035, C5 0.1818
C5: S4 0.1818, C6 0.1507, H15 0.1090, H16 0.1095
C6: C5 0.1507, C7 0.1545, C9 0.1548, H17 0.1092
C7: C6 0.1545, C8 0.1544, H18 0.1090, H19 0.1088
C8: C7 0.1544, C9 0.1544, H20 0.1088, H21 0.1088
C9: C6 0.1548, C8 0.1544, H22 0.1087, H23 0.1090

SMILES: [SiH3]CSSCC1CCC1

atom  x (nm)   y (nm)   z (nm)
O1    0.1991   -0.0393  0.2565
C2    0.1116   0.0135   0.1929
C3    0.0537   -0.0444  0.0643
C4    0.0936   0.0447   -0.0496
C5    0.1767   0.0068   -0.1463
C6    0.2193   0.0947   -0.2590
F7    0.1587   0.2186   -0.2515
C8    -0.0947  -0.0523  0.0766
C9    -0.1980  -0.0001  0.0056
C10   -0.3177  -0.0440  0.0710
C11   -0.2776  -0.1186  0.1766
O12   -0.1417  -0.1247  0.1820
H13   0.0680   0.1102   0.2239
H14   0.0967   -0.1438  0.0520
H15   0.0532   0.1453   -0.0505
H16   0.2185   -0.0932  -0.1468
H17   0.3273   0.1103   -0.2572
H18   0.1924   0.0503   -0.3549
H19   -0.1898  0.0608   -0.0826
H20   -0.4193  -0.0228  0.0429
H21   -0.3300  -0.1719  0.2537

Bonds of each atom but hydrogen, with their lengths:
O1: C2 0.1204
C2: O1 0.1204, C3 0.1525, H13 0.1105
C3: C2 0.1525, C4 0.1500, C8 0.1491, H14 0.1090
C4: C3 0.1500, C5 0.1330, H15 0.1084
C5: C4 0.1330, C6 0.1491, H16 0.1084
C6: C5 0.1491, F7 0.1381, H17 0.1091, H18 0.1090
F7: C6 0.1381
C8: C3 0.1491, C9 0.1358, O12 0.1362
C9: C8 0.1358, C10 0.1433, H19 0.1075
C10: C9 0.1433, C11 0.1354, H20 0.1075
C11: C10 0.1354, O12 0.1361, H21 0.1074
O12: C8 0.1362, C11 0.1361

Double bonds: O1=C2, C4=C5
Aromatic bonds: C8:C9, C8:O12, C9:C10, C10:C11, C11:O12

C3 [C@H]: H14, C4, C8 anticlockwise seen from C2
C4=C5 E: C3 and C6 on opposite sides

SMILES: O=C[C@H](/C=C/CF)c1ccco1

atom  x (nm)   y (nm)   z (nm)
C1    -0.1033  0.1670   0.0920
C2    -0.1652  0.0757   -0.0145
C3    -0.2921  0.0090   0.0353
C4    -0.0610  -0.0259  -0.0546
O5    -0.0723  -0.1439  -0.0262
C6    0.0565   0.0280   -0.1289
C7    0.1829   -0.0162  -0.1263
C8    0.2393   -0.1302  -0.0445
O9    0.1720   -0.2479  -0.0469
N10   0.2498   -0.0736  0.0995
O11   0.1609   -0.1007  0.1776
O12   0.3455   -0.0008  0.1211
H13   -0.1758  0.2423   0.1224
H14   -0.0142  0.2180   0.0555
H15   -0.0754  0.1086   0.1798
H16   -0.1869  0.1362   -0.1031
H17   -0.3345  -0.0571  -0.0400
H18   -0.2715  -0.0505  0.1241
H19   -0.3661  0.0847   0.0608
H20   0.0358   0.1159   -0.1887
H21   0.2560   0.0380   -0.1848
H22   0.3432   -0.1476  -0.0709
H23   0.0764   -0.2294  -0.0386

Bonds of each atom but hydrogen, with their lengths:
C1: C2 0.1533, H13 0.1089, H14 0.1090, H15 0.1091
C2: C1 0.1533, C3 0.1518, C4 0.1510, H16 0.1095
C3: C2 0.1518, H17 0.1088, H18 0.1089, H19 0.1089
C4: C2 0.1510, O5 0.1219, C6 0.1491
O5: C4 0.1219
C6: C4 0.1491, C7 0.1339, H20 0.1083
C7: C6 0.1339, C8 0.1512, H21 0.1082
C8: C7 0.1512, O9 0.1356, N10 0.1551, H22 0.1086
O9: C8 0.1356, H23 0.0977
N10: C8 0.1551, O11 0.1214, O12 0.1222
O11: N10 0.1214
O12: N10 0.1222

Double bonds: C4=O5, C6=C7, N10=O11

C8 [C@H]: H22, O9, N10 anticlockwise seen from C7
C6=C7 Z: C4 and C8 on the same side

SMILES: CC(C)C(=O)/C=C\[C@H](O)[N+](=O)[O-]

atom  x (nm)   y (nm)   z (nm)
O1    0.1303   0.1426   0.2827
C2    0.1119   0.2379   0.2121
O3    0.0053   0.2577   0.1336
C4    -0.0932  0.1520   0.1354
C5    -0.0568  0.0429   0.0388
C6    -0.0890  0.0566   -0.0961
C7    -0.0548  -0.0419  -0.1876
C8    0.0119   -0.1541  -0.1411
N9    0.0482   -0.2595  -0.2369
O10   0.1060   -0.3580  -0.1936
O11   0.0181   -0.2420  -0.3541
C12   0.0454   -0.1709  -0.0078
C13   0.0105   -0.0712  0.0823
H14   0.1802   0.3227   0.2025
H15   -0.1854  0.2008   0.1056
H16   -0.1023  0.1136   0.2366
H17   -0.1412  0.1451   -0.1300
H18   -0.0790  -0.0335  -0.2923
H19   0.0973   -0.2601  0.0235
H20   0.0367   -0.0808  0.1867

Bonds of each atom but hydrogen, with their lengths:
O1: C2 0.1200
C2: O1 0.1200, O3 0.1339, H14 0.1093
O3: C2 0.1339, C4 0.1445
C4: O3 0.1445, C5 0.1502, H15 0.1085, H16 0.1086
C5: C4 0.1502, C6 0.1394, C13 0.1394
C6: C5 0.1394, C7 0.1387, H17 0.1082
C7: C6 0.1387, C8 0.1386, H18 0.1078
C8: C7 0.1386, N9 0.1470, C12 0.1385
N9: C8 0.1470, O10 0.1221, O11 0.1223
O10: N9 0.1221
O11: N9 0.1223
C12: C8 0.1385, C13 0.1388, H19 0.1078
C13: C5 0.1394, C12 0.1388, H20 0.1081

Double bonds: O1=C2, N9=O10
Aromatic bonds: C5:C6, C5:C13, C6:C7, C7:C8, C8:C12, C12:C13

SMILES: O=COCc1ccc([N+](=O)[O-])cc1